Computed electron affinities of radicals (isolated molecules, 298.15 K, ±0.02 eV):

radical: anion, electron affinity (eV)
CC(C)(C)C([NH])(O)CCF: CC(C)(C)C([NH-])(O)CCF, 1.771
CC(C)(C)C(N)([O])CCF: CC(C)(C)C(N)([O-])CCF, 2.545